Calculated forces (meV/Å, ±9) and positions (Å), distorted molecules. Atoms in the order of the SMILES, hydrogens last

## C[SiH2]CP(C)C

Energy above the relaxed shape: 733 meV

Forces:
C1 900 -1784 -141
Si2 -1706 1275 653
C3 -20 -890 94
P4 -694 2797 1148
C5 150 -3574 -2272
C6 -2094 -1325 -788
H7 1077 1400 217
H8 202 116 -291
H9 -1494 -127 -392
H10 12 -794 42
H11 671 -153 84
H12 545 -539 -351
H13 248 999 -84
H14 -508 903 600
H15 476 1607 578
H16 94 298 720
H17 1405 158 889
H18 531 -615 -201
H19 207 246 -505

Positions:
C1 -0.254 -0.985 -2.720
Si2 -0.868 0.365 -1.669
C3 -0.887 -0.125 0.152
P4 0.846 -0.469 0.781
C5 0.454 -0.730 2.594
C6 1.310 1.424 1.060
H7 -0.865 -1.955 -2.626
H8 -0.367 -0.702 -3.759
H9 0.854 -1.155 -2.501
H10 -0.204 1.720 -1.869
H11 -2.327 0.642 -2.028
H12 -1.461 0.604 0.773
H13 -1.401 -1.131 0.202
H14 -0.248 -0.056 2.996
H15 0.009 -1.799 2.545
H16 1.421 -0.838 3.055
H17 2.213 1.462 1.583
H18 0.499 1.964 1.601
H19 1.417 1.899 0.105

## CC(=O)O/C=C/[C@@H]1C[C@@H]1C=O

Energy above the relaxed shape: 377 meV

Forces:
C1 -1558 309 -94
C2 -766 1326 -2842
O3 50 -390 -327
O4 712 -1302 3385
C5 142 29 2791
C6 -108 2690 -779
C7 157 -1208 -425
C8 559 -911 -900
C9 -623 289 -809
C10 -39 -137 1134
O11 486 -287 -553
H12 44 -340 449
H13 575 -255 -584
H14 1057 488 380
H15 -70 -975 -1670
H16 -73 -684 -811
H17 -44 442 952
H18 -357 771 622
H19 -188 -270 63
H20 131 7 126
H21 -84 410 -104

Positions:
C1 -0.776 3.556 -2.232
C2 -0.687 2.062 -2.240
O3 -0.808 1.395 -3.235
O4 -0.476 1.598 -1.065
C5 -0.312 0.230 -0.902
C6 -0.153 -0.320 0.334
C7 -0.011 -1.741 0.525
C8 -0.486 -2.372 1.788
C9 1.004 -2.323 1.572
C10 1.787 -1.359 2.339
O11 1.295 -0.452 2.991
H12 -1.109 3.933 -3.210
H13 -1.470 3.903 -1.431
H14 0.185 3.953 -2.045
H15 -0.350 -0.318 -1.776
H16 -0.119 0.355 1.222
H17 -0.058 -2.342 -0.412
H18 -0.857 -1.771 2.567
H19 -0.923 -3.346 1.693
H20 1.498 -3.216 1.223
H21 2.868 -1.597 2.393

## CP(C)(=O)c1cccc(C#N)c1

Energy above the relaxed shape: 2946 meV

Forces:
C1 5 -9 -2
P2 16 -44 11
C3 17 -1 2
O4 -3 5 1
C5 -30 159 -2
C6 -1261 875 -688
C7 -6269 3613 -3385
C8 4089 -15001 1699
C9 3532 5759 2223
C10 -393 -528 -242
N11 -73 121 -37
C12 781 1319 496
H13 1 4 2
H14 1 8 -2
H15 -9 2 -6
H16 -12 -2 -5
H17 -1 14 7
H18 -1 -1 -5
H19 -36 195 -10
H20 446 -237 243
H21 -757 3541 -282
H22 -42 208 -20

Positions:
C1 -0.816 2.219 1.271
P2 -0.825 1.558 -0.402
C3 0.587 2.317 -1.218
O4 -2.104 1.722 -1.118
C5 -0.376 -0.187 -0.220
C6 -1.253 -1.133 -0.751
C7 -0.970 -2.491 -0.646
C8 0.117 -2.600 -0.037
C9 1.067 -1.971 0.523
C10 2.267 -2.401 1.182
N11 3.237 -2.745 1.715
C12 0.787 -0.609 0.419
H13 -1.014 3.288 1.224
H14 -1.609 1.736 1.839
H15 0.139 2.049 1.767
H16 1.511 2.154 -0.664
H17 0.404 3.386 -1.309
H18 0.683 1.891 -2.215
H19 -2.150 -0.783 -1.244
H20 -1.653 -3.218 -1.061
H21 0.418 -3.967 0.077
H22 1.485 0.102 0.843